Electron affinities of radicals, computed (isolated molecules, 298.15 K, machine-learned potential, ±0.5 kcal/mol)

radical: anion, electron affinity (kcal/mol)
- COC1CCCC(C)[N]1: COC1CCCC(C)[N-]1, 27.8
- c1nc2c(o1)CC[N]2: c1nc2c(o1)CC[N-]2, 29.3
- NC(=O)[C]1CCSC1: NC(=O)[C-]1CCSC1, 38.5
- [NH]C(=O)C1CCSC1: [NH-]C(=O)C1CCSC1, 72.7